Enthalpies of homolysis (computed, isolated molecules, 298.15 K, some bonds left out, ±2 kJ/mol)

**C=CC=NS(C)(=O)=O**

bond: radicals formed | enthalpy of homolysis (kJ/mol)
N-S: C=CC=[N] + C[S](=O)=O | 257
C-S: C=CC=N[S](=O)=O + [CH3] (methyl radical) | 314
C-H: C=C[C]=NS(C)(=O)=O + [H] (hydrogen atom) | 415
C-H: [CH2]S(=O)(=O)N=CC=C + [H] (hydrogen atom) | 426
C-H: C=[C]C=NS(C)(=O)=O + [H] (hydrogen atom) | 431
C-C: [CH]=C (vinyl radical) + [CH]=NS(C)(=O)=O | 448
C-H: [CH]=CC=NS(C)(=O)=O + [H] (hydrogen atom) | 461

**C=CC=N[N+](=O)[O-]**

N-N: C=CC=[N] + O=[N+][O-] | 155
C-H: C=[C]C=N[N+](=O)[O-] + [H] (hydrogen atom) | 440
C-H: [CH]=CC=N[N+](=O)[O-] + [H] (hydrogen atom) | 470

**C=CC=N[SiH3]**

N-Si: C=CC=[N] + [SiH3] | 361
C-H: C=C[C]=N[SiH3] + [H] (hydrogen atom) | 381
Si-H: C=CC=N[SiH2] + [H] (hydrogen atom) | 382
C-C: [CH]=C (vinyl radical) + [CH]=N[SiH3] | 416
C-H: C=[C]C=N[SiH3] + [H] (hydrogen atom) | 447
C-H: [CH]=CC=N[SiH3] + [H] (hydrogen atom) | 470

**C=CC=N[Si](C)(C)C**

C-H: C=C[C]=N[Si](C)(C)C + [H] (hydrogen atom) | 358
C-Si: C=CC=N[Si](C)C + [CH3] (methyl radical) | 373
N-Si: C=CC=[N] + C[Si](C)C | 376
C-C: [CH]=C (vinyl radical) + [CH]=N[Si](C)(C)C | 396
C-H: [CH2][Si](C)(C)N=CC=C + [H] (hydrogen atom) | 410
C-H: C=[C]C=N[Si](C)(C)C + [H] (hydrogen atom) | 433
C-H: [CH]=CC=N[Si](C)(C)C + [H] (hydrogen atom) | 454

**C=CC=Nc1ccc(F)cc1**

C-N: C=CC=[N] + Fc1cc[c]cc1 | 389
C-H: C=C[C]=Nc1ccc(F)cc1 + [H] (hydrogen atom) | 408
C-H: C=[C]C=Nc1ccc(F)cc1 + [H] (hydrogen atom) | 428
C-C: [CH]=C (vinyl radical) + [CH]=Nc1ccc(F)cc1 | 439
C-H: [CH]=CC=Nc1ccc(F)cc1 + [H] (hydrogen atom) | 471
C-H: C=CC=Nc1[c]cc(F)cc1 + [H] (hydrogen atom) | 472
C-H: C=CC=Nc1c[c]c(F)cc1 + [H] (hydrogen atom) | 480
C-F: C=CC=Nc1cc[c]cc1 + [F] (fluorine atom) | 530

**C=CC=Nc1ccc(N)cc1**

N-H: C=CC=Nc1ccc([NH])cc1 + [H] (hydrogen atom) | 371
C-N: C=CC=[N] + Nc1cc[c]cc1 | 390
C-H: C=C[C]=Nc1ccc(N)cc1 + [H] (hydrogen atom) | 409
C-H: C=[C]C=Nc1ccc(N)cc1 + [H] (hydrogen atom) | 430
C-N: C=CC=Nc1cc[c]cc1 + [NH2] (amino radical) | 436
C-C: [CH]=C (vinyl radical) + [CH]=Nc1ccc(N)cc1 | 437
C-H: C=CC=Nc1[c]cc(N)cc1 + [H] (hydrogen atom) | 469
C-H: [CH]=CC=Nc1ccc(N)cc1 + [H] (hydrogen atom) | 471
C-H: C=CC=Nc1c[c]c(N)cc1 + [H] (hydrogen atom) | 472

**C=CC=Nc1ccc(OC)cc1**

C-O: C=CC=Nc1ccc([O])cc1 + [CH3] (methyl radical) | 257
C-N: C=CC=[N] + COc1cc[c]cc1 | 389
C-H: [CH2]Oc1ccc(N=CC=C)cc1 + [H] (hydrogen atom) | 408
C-H: C=C[C]=Nc1ccc(OC)cc1 + [H] (hydrogen atom) | 409
C-O: C=CC=Nc1cc[c]cc1 + C[O] (methoxy radical) | 426
C-H: C=[C]C=Nc1ccc(OC)cc1 + [H] (hydrogen atom) | 433
C-C: [CH]=C (vinyl radical) + [CH]=Nc1ccc(OC)cc1 | 437
C-H: [CH]=CC=Nc1ccc(OC)cc1 + [H] (hydrogen atom) | 468
C-H: C=CC=Nc1c[c]c(OC)cc1 + [H] (hydrogen atom) | 471
C-H: C=CC=Nc1[c]cc(OC)cc1 + [H] (hydrogen atom) | 478

**C=CC=Nc1ccccc1**

C-N: C=CC=[N] + [c]1ccccc1 (phenyl radical) | 387
C-H: C=C[C]=Nc1ccccc1 + [H] (hydrogen atom) | 408
C-H: C=[C]C=Nc1ccccc1 + [H] (hydrogen atom) | 437
C-C: [CH]=C (vinyl radical) + [CH]=Nc1ccccc1 | 440
C-H: [CH]=CC=Nc1ccccc1 + [H] (hydrogen atom) | 468
C-H: C=CC=Nc1c[c]ccc1 + [H] (hydrogen atom) | 470
C-H: C=CC=Nc1[c]cccc1 + [H] (hydrogen atom) | 472
C-H: C=CC=Nc1cc[c]cc1 + [H] (hydrogen atom) | 474